Relaxed molecules: calculated positions (Å); atoms in the order of the SMILES, hydrogens last

C=CCN/C=C/C(N)=O:

Bonds of each atom but hydrogen, with their lengths:
C1: C2 1.33, H10 1.08, H11 1.08
C2: C1 1.33, C3 1.49, H12 1.08
C3: C2 1.49, N4 1.45, H13 1.10, H14 1.09
N4: C3 1.45, C5 1.36, H15 1.00
C5: N4 1.36, C6 1.36, H16 1.09
C6: C5 1.36, C7 1.46, H17 1.08
C7: C6 1.46, N8 1.38, O9 1.23
N8: C7 1.38, H18 1.00, H19 1.01
O9: C7 1.23

Double bonds: C1=C2, C5=C6, C7=O9

Angles: C1–C2–C3 123°, C2–C3–N4 110°, C3–N4–C5 121°, N4–C5–C6 127°, C5–C6–C7 118°, C6–C7–N8 115°, C6–C7–O9 124°, N8–C7–O9 121°

Positions:
C1 -2.92 2.12 1.24
C2 -2.20 1.02 1.45
C3 -1.21 0.49 0.47
N4 0.11 0.46 1.07
C5 1.17 -0.09 0.42
C6 1.14 -0.81 -0.73
C7 2.40 -1.35 -1.23
N8 2.30 -2.07 -2.40
O9 3.49 -1.17 -0.70
H10 -3.64 2.47 1.97
H11 -2.82 2.69 0.33
H12 -2.32 0.46 2.37
H13 -1.47 -0.54 0.20
H14 -1.22 1.08 -0.45
H15 0.32 1.17 1.74
H16 2.14 0.06 0.89
H17 0.22 -0.98 -1.27
H18 3.11 -2.58 -2.68
H19 1.40 -2.42 -2.69

C#CCC[C@H](O)Br:

Bonds of each atom but hydrogen, with their lengths:
C1: C2 1.21, H8 1.06
C2: C1 1.21, C3 1.46
C3: C2 1.46, C4 1.52, H9 1.09, H10 1.09
C4: C3 1.52, C5 1.52, H11 1.10, H12 1.08
C5: C4 1.52, O6 1.37, Br7 2.00, H13 1.09
O6: C5 1.37, H14 0.96
Br7: C5 2.00

Triple bond: C1#C2

Angles: C1–C2–C3 179°, C2–C3–C4 114°, C3–C4–C5 116°, C4–C5–O6 115°, C4–C5–Br7 108°, O6–C5–Br7 111°

Positions:
C1 0.04 -2.50 -0.58
C2 -0.46 -1.40 -0.61
C3 -1.05 -0.06 -0.64
C4 -0.04 1.06 -0.43
C5 0.74 1.03 0.87
O6 1.61 -0.02 1.01
Br7 -0.56 1.11 2.39
H8 0.47 -3.47 -0.56
H9 -1.82 0.00 0.13
H10 -1.55 0.08 -1.60
H11 0.71 1.04 -1.23
H12 -0.56 2.01 -0.49
H13 1.30 1.95 1.01
H14 1.17 -0.83 0.73

O=C[C@H](/C=C/C1CC1)CCO:

Bonds of each atom but hydrogen, with their lengths:
O1: C2 1.21
C2: O1 1.21, C3 1.51, H12 1.10
C3: C2 1.51, C4 1.50, C9 1.53, H13 1.09
C4: C3 1.50, C5 1.33, H14 1.09
C5: C4 1.33, C6 1.48, H15 1.09
C6: C5 1.48, C7 1.50, C8 1.52, H16 1.09
C7: C6 1.50, C8 1.50, H17 1.08, H18 1.08
C8: C6 1.52, C7 1.50, H19 1.07, H20 1.08
C9: C3 1.53, C10 1.51, H21 1.10, H22 1.09
C10: C9 1.51, O11 1.42, H23 1.10, H24 1.09
O11: C10 1.42, H25 0.96

Double bonds: O1=C2, C4=C5

Angles: O1–C2–C3 126°, C2–C3–C4 109°, C2–C3–C9 113°, C4–C3–C9 114°, C3–C4–C5 124°, C4–C5–C6 126°, C5–C6–C7 122°, C5–C6–C8 120°, C7–C6–C8 60°, C6–C7–C8 61°, C6–C8–C7 59°, C3–C9–C10 115°, C9–C10–O11 114°

Positions:
O1 2.77 1.66 -0.91
C2 1.70 1.19 -1.24
C3 1.22 -0.21 -0.93
C4 -0.10 -0.12 -0.22
C5 -1.26 -0.50 -0.76
C6 -2.59 -0.39 -0.13
C7 -2.83 0.50 1.05
C8 -3.39 0.89 -0.29
C9 2.27 -1.05 -0.20
C10 2.33 -0.85 1.30
O11 2.37 0.52 1.69
H12 0.99 1.80 -1.82
H13 1.03 -0.65 -1.91
H14 -0.08 0.29 0.79
H15 -1.25 -0.92 -1.77
H16 -3.18 -1.30 -0.17
H17 -3.53 0.15 1.80
H18 -2.00 1.08 1.43
H19 -4.45 0.81 -0.45
H20 -2.90 1.70 -0.81
H21 2.07 -2.11 -0.39
H22 3.25 -0.83 -0.63
H23 3.19 -1.39 1.71
H24 1.43 -1.26 1.77
H25 2.94 0.98 1.07

CSc1ccc(Br)s1:

Bonds of each atom but hydrogen, with their lengths:
C1: S2 1.80, H9 1.08, H10 1.08, H11 1.09
S2: C1 1.80, C3 1.75
C3: S2 1.75, C4 1.37, S8 1.72
C4: C3 1.37, C5 1.41, H12 1.08
C5: C4 1.41, C6 1.37, H13 1.08
C6: C5 1.37, Br7 1.87, S8 1.71
Br7: C6 1.87
S8: C3 1.72, C6 1.71

Aromatic bonds: C3:C4, C3:S8, C4:C5, C5:C6, C6:S8

Angles: C1–S2–C3 101°, S2–C3–C4 127°, S2–C3–S8 121°, C4–C3–S8 111°, C3–C4–C5 113°, C4–C5–C6 112°, C5–C6–Br7 127°, C5–C6–S8 113°, Br7–C6–S8 121°, C3–S8–C6 92°

Positions:
C1 -0.90 2.24 -1.06
S2 -1.64 1.29 0.28
C3 -0.55 -0.08 0.34
C4 0.45 -0.31 1.25
C5 1.13 -1.53 1.03
C6 0.63 -2.20 -0.05
Br7 1.21 -3.85 -0.71
S8 -0.68 -1.38 -0.78
H9 -0.91 1.67 -1.98
H10 -1.51 3.13 -1.17
H11 0.12 2.52 -0.80
H12 0.69 0.39 2.04
H13 1.96 -1.90 1.62